Electron affinities of radicals (calculated, isolated molecules, 298.15 K, machine-learned potential, ±3 kJ/mol):

radical                         anion                            electron affinity (kJ/mol)
[CH2]C(=O)c1nnncc1C(C)c1ccnnc1  [CH2-]C(=O)c1nnncc1C(C)c1ccnnc1  290